Electron affinities of radicals, calculated (isolated molecules, 298.15 K, ±0.02 eV)

radical: anion, electron affinity (eV)
[CH2]C(=O)CC(C)O[N+](=O)[O-]: [CH2-]C(=O)CC(C)O[N+](=O)[O-], 2.383
N#C[CH]c1ccc(-c2ccc([N+](=O)[O-])cc2)cc1: N#C[CH-]c1ccc(-c2ccc([N+](=O)[O-])cc2)cc1, 2.632
[C]#CCCCCC(C)C: [C-]#CCCCCC(C)C, 2.914